# Calculated conformers (isolated molecules, atoms numbered as in the SMILES, hydrogens last, machine-learned potential, ±0.1 kcal/mol)

## Oc1cc(-c2cccs2)ccn1

| conformer | shape | energy above the lowest (kcal/mol) |
| --- | --- | --- |
| 1 | H13-O1-C2-C3 180°; C3-C4-C5-C6 23° | 0.00 |
| 2 | H13-O1-C2-C3 1°; C3-C4-C5-C6 156° | 4.95 |

19
Oc1cc(-c2cccs2)ccn1 conformer 1, 0.00 kcal/mol
O 1.5480 -0.2458 3.4259
C 0.6429 0.2070 2.5340
C 0.7707 -0.2000 1.2071
C -0.1625 0.2611 0.2882
C -0.0906 -0.1481 -1.1150
C 0.5088 -1.2645 -1.6430
C 0.3741 -1.3527 -3.0517
C -0.3243 -0.3003 -3.5738
S -0.8173 0.7961 -2.3596
C -1.1697 1.1205 0.7514
C -1.1899 1.4628 2.0887
N -0.3000 1.0161 2.9862
H 1.3009 0.1434 4.2723
H 1.5918 -0.8395 0.9218
H 1.0055 -2.0067 -1.0368
H 0.7689 -2.1595 -3.6488
H -0.5707 -0.1106 -4.6045
H -1.9308 1.4983 0.0840
H -1.9559 2.1225 2.4735

19
Oc1cc(-c2cccs2)ccn1 conformer 2, 4.95 kcal/mol
O -3.6513 0.5651 1.4156
C -2.3448 0.2111 1.4342
C -1.5518 0.2980 0.2870
C -0.2187 -0.0858 0.3659
C 0.6657 -0.0237 -0.7981
C 2.0339 0.0808 -0.8137
C 2.5722 0.1261 -2.1250
C 1.6051 0.0510 -3.0870
S 0.0433 -0.0748 -2.4040
C 0.2545 -0.5350 1.6041
C -0.6207 -0.5663 2.6738
N -1.9072 -0.2034 2.6084
H -3.8855 0.8489 0.5294
H -1.9663 0.6741 -0.6397
H 2.6278 0.1471 0.0850
H 3.6247 0.2130 -2.3447
H 1.7278 0.0561 -4.1564
H 1.2729 -0.8722 1.7230
H -0.2817 -0.9099 3.6422

## CO[C@@H]1CS[C@@H](C(=O)O)N1

| conformer | shape | energy above the lowest (kcal/mol) |
| --- | --- | --- |
| 1 | C1-O2-C3-C4 -166°; S5-C6-C7-O8 99°; C6-C7-O9-H18 176° | 0.00 |
| 2 | C1-O2-C3-C4 -77°; S5-C6-C7-O8 -83°; C6-C7-O9-H18 4°; hydrogen bond O9-H···N10 1.99 Å | 1.11 |
| 3 | C1-O2-C3-C4 -166°; S5-C6-C7-O8 -89°; C6-C7-O9-H18 -177° | 1.12 |
| 4 | C1-O2-C3-C4 -166°; S5-C6-C7-O8 -50°; C6-C7-O9-H18 1°; hydrogen bond O9-H···N10 1.95 Å | 1.23 |

19
CO[C@@H]1CS[C@@H](C(=O)O)N1 conformer 1, 0.00 kcal/mol
C -1.0617 1.7939 1.8713
O -0.2592 1.9614 0.7107
C 0.2388 0.7550 0.2294
C 1.3448 1.0496 -0.7853
S 1.4466 -0.4125 -1.8477
C -0.1975 -1.0471 -1.2094
C 0.1113 -2.2637 -0.3681
O 0.2008 -2.2928 0.8289
O 0.3077 -3.3376 -1.1557
N -0.8139 -0.0052 -0.4483
H -0.4798 1.3399 2.6761
H -1.3856 2.7852 2.1715
H -1.9276 1.1668 1.6612
H 0.6229 0.1297 1.0389
H 1.0744 1.9299 -1.3657
H 2.2998 1.2128 -0.2937
H -0.8085 -1.3386 -2.0582
H 0.5658 -4.0632 -0.5736
H -1.2791 0.6365 -1.0823

19
CO[C@@H]1CS[C@@H](C(=O)O)N1 conformer 2, 1.11 kcal/mol
C 0.8831 -0.3570 -2.6827
O -0.0441 -0.1804 -1.6309
C 0.5098 0.4320 -0.4861
C 1.3521 -0.5197 0.3487
S 0.1601 -1.5280 1.2696
C -1.1884 -0.3166 1.0152
C -1.7686 0.0444 2.3777
O -2.5953 -0.6307 2.9223
O -1.2595 1.1568 2.9193
N -0.5629 0.8418 0.3800
H 1.3502 0.5936 -2.9561
H 1.6646 -1.0742 -2.4218
H 0.3260 -0.7402 -3.5311
H 1.0906 1.3094 -0.7914
H 1.9931 0.0385 1.0272
H 1.9627 -1.1685 -0.2735
H -1.9691 -0.7839 0.4177
H -0.6540 1.5237 2.2523
H -1.2505 1.3591 -0.1563

19
CO[C@@H]1CS[C@@H](C(=O)O)N1 conformer 3, 1.12 kcal/mol
C 2.6790 -0.4005 -0.0731
O 1.7864 0.3416 -0.8914
C 0.4512 0.0574 -0.6213
C -0.4108 0.6096 -1.7542
S -2.0663 0.8100 -1.0564
C -1.3999 0.7317 0.6909
C -2.0318 -0.4750 1.3446
O -3.0842 -0.4301 1.9243
O -1.3240 -1.6074 1.1890
N 0.0336 0.7017 0.6265
H 2.5471 -1.4721 -0.2375
H 2.5203 -0.1786 0.9820
H 3.6833 -0.1105 -0.3648
H 0.2892 -1.0176 -0.5142
H -0.0053 1.5658 -2.0807
H -0.4505 -0.0780 -2.5947
H -1.7500 1.6016 1.2370
H -1.8465 -2.3047 1.6049
H 0.3791 1.6552 0.5891

19
CO[C@@H]1CS[C@@H](C(=O)O)N1 conformer 4, 1.23 kcal/mol
C -1.7557 1.0228 1.6792
O -1.2414 -0.2861 1.4816
C -0.5799 -0.4357 0.2704
C -0.3626 -1.9100 -0.0212
S 0.8986 -1.9336 -1.3142
C 1.5420 -0.2792 -0.7895
C 1.5090 0.6795 -1.9798
O 1.9732 0.4027 -3.0474
O 0.9481 1.8646 -1.7063
N 0.7451 0.2054 0.3206
H -2.4402 1.2920 0.8718
H -0.9533 1.7594 1.7317
H -2.2958 1.0065 2.6199
H -1.1424 0.0258 -0.5501
H -1.2673 -2.3813 -0.3961
H -0.0316 -2.4161 0.8846
H 2.5842 -0.3761 -0.4919
H 0.7007 1.8237 -0.7647
H 1.1695 -0.0643 1.2012

## CO[C@@H]1CS[C@H](C(=O)O)N1

| conformer | shape | energy above the lowest (kcal/mol) |
| --- | --- | --- |
| 1 | C1-O2-C3-C4 -169°; S5-C6-C7-O8 -100°; C6-C7-O9-H18 -176° | 0.00 |
| 2 | C1-O2-C3-C4 -172°; S5-C6-C7-O8 -170°; C6-C7-O9-H18 -12° | 0.55 |
| 3 | C1-O2-C3-C4 -171°; S5-C6-C7-O8 -133°; C6-C7-O9-H18 177° | 1.01 |
| 4 | C1-O2-C3-C4 -74°; S5-C6-C7-O8 100°; C6-C7-O9-H18 6°; hydrogen bond O9-H···O2 1.75 Å | 1.61 |
| 5 | C1-O2-C3-C4 -168°; S5-C6-C7-O8 88°; C6-C7-O9-H18 177° | 1.79 |

19
CO[C@@H]1CS[C@H](C(=O)O)N1 conformer 1, 0.00 kcal/mol
C -2.1476 -0.3205 1.9904
O -1.6478 -1.0277 0.8655
C -1.0187 -0.1990 -0.0555
C -0.7633 -0.9819 -1.3403
S 0.4669 -0.0052 -2.2307
C 1.0055 0.8353 -0.6377
C 2.4805 0.5861 -0.4675
O 2.9550 -0.2497 0.2541
O 3.2056 1.4007 -1.2485
N 0.2689 0.2669 0.4489
H -2.8823 0.4256 1.6774
H -1.3422 0.1745 2.5321
H -2.6279 -1.0534 2.6305
H -1.6338 0.6821 -0.2769
H -0.3881 -1.9728 -1.0920
H -1.6608 -1.0671 -1.9475
H 0.8135 1.8978 -0.7624
H 4.1303 1.1469 -1.1346
H 0.7861 -0.5388 0.7947

19
CO[C@@H]1CS[C@H](C(=O)O)N1 conformer 2, 0.55 kcal/mol
C 0.1381 -2.0871 -0.6766
O 0.7927 -0.9702 -0.0984
C 0.7107 0.1995 -0.8895
C 1.6285 1.2177 -0.2366
S 0.6166 2.0269 1.0469
C -0.9082 1.2440 0.4404
C -1.4230 0.0753 1.2990
O -2.3137 -0.6169 0.8811
O -0.8965 -0.0961 2.5091
N -0.5898 0.8259 -0.9134
H 0.5278 -2.2841 -1.6792
H 0.3478 -2.9369 -0.0354
H -0.9429 -1.9432 -0.7206
H 1.0113 -0.0283 -1.9161
H 2.4856 0.7283 0.2142
H 1.9460 1.9700 -0.9522
H -1.7032 1.9887 0.4231
H -0.1120 0.4751 2.5686
H -1.3157 0.2116 -1.2642

19
CO[C@@H]1CS[C@H](C(=O)O)N1 conformer 3, 1.01 kcal/mol
C -1.9300 1.2642 -0.0517
O -1.1455 0.3580 -0.8015
C 0.1921 0.7815 -0.9594
C 0.8405 -0.1576 -1.9534
S 1.3045 -1.6210 -0.9846
C 1.2768 -0.6784 0.5803
C 0.2689 -1.2424 1.5660
O -0.5284 -0.5804 2.1780
O 0.4295 -2.5607 1.7474
N 1.0222 0.7005 0.2205
H -1.8807 2.2689 -0.4826
H -2.9539 0.9067 -0.0992
H -1.6203 1.2949 0.9939
H 0.2011 1.8185 -1.3103
H 0.1357 -0.4497 -2.7253
H 1.7236 0.2988 -2.3913
H 2.2555 -0.7708 1.0547
H -0.2148 -2.8317 2.4133
H 0.6230 1.2008 1.0053

19
CO[C@@H]1CS[C@H](C(=O)O)N1 conformer 4, 1.61 kcal/mol
C 1.3341 1.1090 1.7564
O 0.8050 0.7491 0.4932
C -0.6173 0.5833 0.4661
C -1.0635 -0.6979 1.1484
S -0.7657 -2.0092 -0.0666
C -0.8245 -0.8397 -1.4733
C 0.4547 -0.9992 -2.3030
O 0.4465 -1.6399 -3.3192
O 1.5568 -0.3969 -1.8552
N -1.0692 0.4645 -0.8762
H 2.3795 1.3567 1.6034
H 1.2636 0.2888 2.4720
H 0.8104 1.9812 2.1544
H -1.0626 1.4653 0.9359
H -0.4900 -0.9096 2.0464
H -2.1200 -0.6349 1.3979
H -1.6432 -1.1119 -2.1343
H 1.3985 0.0049 -0.9798
H -0.7932 1.2363 -1.4664